## Computed conformers (gas phase, atoms numbered as in the SMILES, hydrogens last, ±0.1 kcal/mol)

### OB(O)CC[C@@H](Nc1ccc2nccnc2c1)c1ccncn1

| conformer | shape | energy above the lowest (kcal/mol) |
| --- | --- | --- |
| 1 | H24-O1-B2-O3 -2°; O1-B2-O3-H25 178°; O1-B2-C4-C5 105°; B2-C4-C5-C6 62°; C4-C5-C6-N7 -77°; hydrogen bond O3-H···N23 1.87 Å; hydrogen bond N7-H···O3 2.15 Å | 0.00 |
| 2 | H24-O1-B2-O3 -178°; O1-B2-O3-H25 0°; O1-B2-C4-C5 -163°; B2-C4-C5-C6 63°; C4-C5-C6-N7 59° | 4.28 |
| 3 | H24-O1-B2-O3 1°; O1-B2-O3-H25 -180°; O1-B2-C4-C5 -2°; B2-C4-C5-C6 180°; C4-C5-C6-N7 176° | 5.20 |
| 4 | H24-O1-B2-O3 1°; O1-B2-O3-H25 2°; O1-B2-C4-C5 143°; B2-C4-C5-C6 -67°; C4-C5-C6-N7 70°; hydrogen bond N7-H···O3 2.16 Å | 5.57 |
| 5 | H24-O1-B2-O3 -3°; O1-B2-O3-H25 1°; O1-B2-C4-C5 -28°; B2-C4-C5-C6 -76°; C4-C5-C6-N7 -63° | 6.30 |

### c1nncc(OCC2CCCCC2)n1

| conformer | shape | energy above the lowest (kcal/mol) |
| --- | --- | --- |
| 1 | C4-C5-O6-C7 180°; C5-O6-C7-C8 -180°; O6-C7-C8-C9 62°; C7 on C8 axial | 0.00 |
| 2 | C4-C5-O6-C7 -179°; C5-O6-C7-C8 83°; O6-C7-C8-C9 61°; C7 on C8 axial | 0.33 |
| 3 | C4-C5-O6-C7 -180°; C5-O6-C7-C8 -180°; O6-C7-C8-C9 65°; C7 on C8 axial | 1.81 |
| 4 | C4-C5-O6-C7 -180°; C5-O6-C7-C8 -179°; O6-C7-C8-C9 171° | 4.32 |

### F[C@@H]1CC[C@@H](C[C@@H]2CC[C@@H]3SCS[C@H]23)C1

| conformer | shape | energy above the lowest (kcal/mol) |
| --- | --- | --- |
| 1 | C4-C5-C6-C7 178°; C5-C6-C7-C8 174° | 0.00 |
| 2 | C4-C5-C6-C7 -63°; C5-C6-C7-C8 -62° | 0.39 |
| 3 | C4-C5-C6-C7 -172°; C5-C6-C7-C8 -73° | 1.78 |

### F[C@@H]1CC[C@@H](C[C@@H]2CC[C@H]3SCS[C@H]23)C1

| conformer | shape | energy above the lowest (kcal/mol) |
| --- | --- | --- |
| 1 | C4-C5-C6-C7 -63°; C5-C6-C7-C8 -66° | 0.00 |
| 2 | C4-C5-C6-C7 -64°; C5-C6-C7-C8 -66° | 0.01 |
| 3 | C4-C5-C6-C7 -174°; C5-C6-C7-C8 -163° | 0.68 |
| 4 | C4-C5-C6-C7 -172°; C5-C6-C7-C8 -75° | 1.19 |

### F[C@@H]1CC[C@@H](C[C@H]2CC[C@H]3SCS[C@@H]23)C1

| conformer | shape | energy above the lowest (kcal/mol) |
| --- | --- | --- |
| 1 | C4-C5-C6-C7 -62°; C5-C6-C7-C8 -176° | 0.00 |
| 2 | C4-C5-C6-C7 179°; C5-C6-C7-C8 60° | 0.34 |
| 3 | C4-C5-C6-C7 -63°; C5-C6-C7-C8 170° | 1.24 |
| 4 | C4-C5-C6-C7 -71°; C5-C6-C7-C8 75° | 1.31 |

### NC(=O)[C@@H]1CCC[C@@H](C2CC2)N1

| conformer | shape | energy above the lowest (kcal/mol) |
| --- | --- | --- |
| 1 | H13-N1-C2-O3 178°; N1-C2-C4-C5 156°; C7-C8-C9-C10 -154°; C2 on C4 axial; C9 on C8 equatorial | 0.00 |
| 2 | H13-N1-C2-O3 1°; N1-C2-C4-C5 -38°; C7-C8-C9-C10 -156°; C2 on C4 axial; C9 on C8 equatorial | 1.30 |
| 3 | H13-N1-C2-O3 8°; N1-C2-C4-C5 148°; C7-C8-C9-C10 -155°; C2 on C4 axial; C9 on C8 equatorial | 2.52 |
| 4 | H13-N1-C2-O3 175°; N1-C2-C4-C5 -38°; C7-C8-C9-C10 76°; C2 on C4 axial; C9 on C8 equatorial | 3.30 |
| 5 | H13-N1-C2-O3 175°; N1-C2-C4-C5 -37°; C7-C8-C9-C10 -27°; C2 on C4 axial; C9 on C8 equatorial | 4.23 |